# Computed proton affinities (isolated molecules, 298.15 K, ±0.02 eV)

## O=C(O)c1ccccc1NCc1nccnn1

ion formed	atom	proton affinity (eV)
O=C(O)c1ccccc1[NH2+]Cc1nccnn1	N	9.735
O=C(O)c1ccccc1NCc1nccn[nH+]1	N	9.624
O=C(O)c1ccccc1NCc1nncc[nH+]1	N	9.330
O=C(O)c1ccccc1NCc1ncc[nH+]n1	N	9.162

## C#CC=NOC(=O)CC#C

ion formed	atom	proton affinity (eV)
C#CC=[NH+]OC(=O)CC#C	N	8.832
C#CC=NOC(=[OH+])CC#C	O	8.688
C#CC=N[OH+]C(=O)CC#C	O	7.711